# Enthalpies of isomers, computed (isolated molecules, 298.15 K)

## C11H11NO3 (±0.011 eV)

isomer: enthalpy above the lowest of these (eV)
- CC(=O)OCC(=O)/N=C\c1ccccc1: 0.114
- CC(=O)OCC(=O)/N=C/c1ccccc1: 0.000

## C4H5NO (±0.007 eV)

- CO/C=C/C#N: 0.000
- CO/C=C\C#N: 0.064

## C11H11N5O3S (±0.013 eV)

- O=[N+]([O-])[C@H](/C=C(\CCO)c1cnccn1)c1ncns1: 0.000
- O=[N+]([O-])[C@H](/C=C(/CCO)c1cnccn1)c1ncns1: 0.012

## C12H14N4O5 (±0.013 eV)

- CO[C@H]1[C@H](Oc2ccc3n[nH]nc3c2)COCN1C(=O)O: 0.000
- CO[C@H]1[C@@H](Oc2ccc3n[nH]nc3c2)COCN1C(=O)O: 0.056

## C9H6N6 (±0.011 eV)

- N#Cc1cc(/N=C\n2cncn2)ccn1: 0.160
- N#Cc1cc(/N=C/n2cncn2)ccn1: 0.000

## CH4FNO2Si (±0.013 eV)

- O=[N+]([O-])[SiH2]CF: 1.532
- O=C(O)N(F)[SiH3]: 0.000

## C19H21F3O (±0.014 eV)

- FC(F)(F)[C@H]1CCCO[C@H]1CCCc1ccc2ccccc2c1: 0.000
- FC(F)(F)[C@H]1CCCO[C@@H]1CCCc1ccc2ccccc2c1: 0.078

## C13H26BN5O3S (±0.014 eV)

- C=C[C@H]1N[C@H](C(=O)[C@H]2CNS[C@H]2C)C[C@@](NCCN)(B(O)O)N1: 0.032
- C=C[C@H]1N[C@@H](C(=O)[C@H]2CNS[C@H]2C)C[C@](NCCN)(B(O)O)N1: 0.303
- C=C[C@H]1N[C@H](C(=O)[C@H]2CNS[C@@H]2C)C[C@@](NCCN)(B(O)O)N1: 0.000
- C=C[C@H]1N[C@H](C(=O)[C@H]2CNS[C@H]2C)C[C@](NCCN)(B(O)O)N1: 0.178